Conformers (calculated, isolated molecules, atoms numbered as in the SMILES, hydrogens last, from a machine-learned potential, ±0.4 kJ/mol)

CC(=O)O[C@H]1C[C@@H](O)OC1=O

conformer: shape, ΔE (kJ/mol)
1: C1-C2-O4-C5 -175°; C2-O4-C5-C6 -66°; C6-C7-O8-H19 54°; hydrogen bond O8-H···O3 1.96 Å, 0.0
2: C1-C2-O4-C5 -180°; C2-O4-C5-C6 79°; C6-C7-O8-H19 176°, 10.1
3: C1-C2-O4-C5 172°; C2-O4-C5-C6 149°; C6-C7-O8-H19 -175°, 10.9
4: C1-C2-O4-C5 178°; C2-O4-C5-C6 82°; C6-C7-O8-H19 53°, 14.2

O=[N+]([O-])c1ccc(/C=C/C2CC2)cc1

1: O1-N2-C4-C5 179°; C6-C7-C8-C9 -18°; C8-C9-C10-C11 -19°, 0.0
2: O1-N2-C4-C5 -179°; C6-C7-C8-C9 12°; C8-C9-C10-C11 -86°, 0.5